Enthalpies of isomers of C11H13NO2, computed (gas phase, 298.15 K, machine-learned potential, ±3 kJ/mol):

isomer: enthalpy above the lowest of these (kJ/mol)
- C=C(N)CO/C=C\Oc1ccccc1: 8.9
- C=C(CO/C=C\OC)c1ccncc1: 54.3
- C=C[C@H](OC/C=C\O)c1ccncc1: 0.0